**Computed enthalpies of isomers (gas phase, 298.15 K)**

C10H12BrNO (±0.01 eV)

isomer: ΔH relative to the lowest isomer listed (eV)
Nc1ccc(C[C@@H](Br)[C@@H]2CO2)cc1: 0.000
Nc1ccc(C[C@@H](Br)[C@H]2CO2)cc1: 0.008

C11H8F3NO2 (±0.03 eV)

COC(=O)c1cccc2cc(C(F)(F)F)[nH]c12: 0.000
COC(=O)c1c[nH]c2cc(C(F)(F)F)ccc12: 0.021
O=C(O)/N=C/C=C/c1ccc(C(F)(F)F)cc1: 0.756

C10H17NO4S2 (±0.012 eV)

C=C[C@@H]1CC[C@H]([N+](=O)[O-])C[C@@H](S(C)(=O)=O)CS1: 0.000
C=C[C@@H]1CC[C@H]([N+](=O)[O-])C[C@H](S(C)(=O)=O)CS1: 0.018
C=C[C@@H]1CC[C@@H]([N+](=O)[O-])C[C@@H](S(C)(=O)=O)CS1: 0.041
C=C[C@@H]1CC[C@@H]([N+](=O)[O-])C[C@H](S(C)(=O)=O)CS1: 0.055